**Computed bonds broken and formed (gas phase, 298.15 K, bond dissociation enthalpies in kcal/mol, machine-learned potential, ±0.5 kcal/mol)**

CNc1c[nH]cn1 + S -> CS + Nc1c[nH]cn1: ΔH -1.6 kcal/mol
  broken: C-N in CNc1c[nH]cn1 68.6, S-H in S 90.9
  formed: C-S in CS 74.4, N-H in Nc1c[nH]cn1 86.7

CNc1cc(C)on1 + C -> Cc1cc(N(C)C)no1 + [H][H]: ΔH 17.6 kcal/mol
  broken: N-H in CNc1cc(C)on1 91.6, C-H in C 104.7
  formed: N-C in Cc1cc(N(C)C)no1 74.6, H-H in [H][H] 104.1